## Geometry of N#C[C@](N)(CCCO)C(=O)O, C6H10N2O3, computed (isolated molecules, Å, at the energy minimum)

21
N#C[C@](N)(CCCO)C(=O)O
H 0.1785 -0.1214 -1.7579
H -2.1326 -0.6002 0.1898
O 0.9517 3.1656 0.3525
C 0.3671 0.8251 0.1693
H -0.5754 0.2222 1.8506
N 2.4549 -0.7211 0.6726
H 1.8490 2.9353 -1.7421
H 0.0141 1.7727 1.9282
H -1.9400 -1.2767 -1.4137
C -0.4854 0.1966 -0.9543
O -0.3697 -1.8996 1.4330
C -0.6959 -2.1659 0.0679
H 0.5166 -2.2218 1.6056
H -1.1135 0.9978 -1.3455
C 1.5508 -0.0361 0.4424
O 1.4676 2.0720 -1.5371
C 0.9466 2.1639 -0.3051
H 0.2065 -2.4095 -0.4970
C -1.3910 -0.9558 -0.5265
H -1.3633 -3.0282 0.0278
N -0.4366 1.0849 1.3397

Rotational constants (GHz): 1.823, 0.788, 0.736